# Conformers, calculated (isolated molecules, atoms numbered as in the SMILES, hydrogens last, ±0.4 kJ/mol)

## N[C@@H](c1ccccc1Cl)[C@@H]1SCC[C@H]2CN[C@H](OC(F)(F)F)C[C@@H]21

conformer,shape,ΔE (kJ/mol)
1,H25-N1-C2-C3 47°; N1-C2-C3-C4 42°; N1-C2-C10-S11 -74°; N16-C17-O18-C19 97°; C17-O18-C19-F20 -55°; C2 on C10 axial; C15 on C14 equatorial; C23 on C24 equatorial; C13 on C14 equatorial; O18 on C17 equatorial; C10 on C24 equatorial,0.00
2,H25-N1-C2-C3 160°; N1-C2-C3-C4 54°; N1-C2-C10-S11 176°; N16-C17-O18-C19 98°; C17-O18-C19-F20 65°; C2 on C10 axial; C15 on C14 equatorial; C23 on C24 equatorial; C13 on C14 equatorial; O18 on C17 equatorial; C10 on C24 equatorial,5.27
3,H25-N1-C2-C3 -78°; N1-C2-C3-C4 43°; N1-C2-C10-S11 -71°; N16-C17-O18-C19 99°; C17-O18-C19-F20 66°; C2 on C10 axial; C15 on C14 equatorial; C23 on C24 equatorial; C13 on C14 equatorial; O18 on C17 equatorial; C10 on C24 equatorial,6.05
4,H25-N1-C2-C3 60°; N1-C2-C3-C4 17°; N1-C2-C10-S11 81°; N16-C17-O18-C19 134°; C17-O18-C19-F20 -61°; C2 on C10 axial; C15 on C14 equatorial; C23 on C24 equatorial; C13 on C14 equatorial; O18 on C17 equatorial; C10 on C24 equatorial,8.01

## N[C@@H](c1ccnc([N+](=O)[O-])c1)N(CC(F)F)[C@@H]1CNCO1

conformer,shape,ΔE (kJ/mol)
1,H22-N1-C2-C3 164°; N1-C2-C3-C4 -18°; N6-C7-N8-O9 170°; N1-C2-N12-C13 75°; C2-N12-C13-C14 95°,0.00
2,H22-N1-C2-C3 165°; N1-C2-C3-C4 170°; N6-C7-N8-O9 9°; N1-C2-N12-C13 86°; C2-N12-C13-C14 -61°,5.57
3,H22-N1-C2-C3 -56°; N1-C2-C3-C4 164°; N6-C7-N8-O9 -2°; N1-C2-N12-C13 -52°; C2-N12-C13-C14 -141°; hydrogen bond N1-H···O21 2.21 Å,7.26
4,H22-N1-C2-C3 36°; N1-C2-C3-C4 67°; N6-C7-N8-O9 9°; N1-C2-N12-C13 178°; C2-N12-C13-C14 -60°,19.16
5,H22-N1-C2-C3 56°; N1-C2-C3-C4 28°; N6-C7-N8-O9 -173°; N1-C2-N12-C13 -67°; C2-N12-C13-C14 -91°,22.51